## Computed bond dissociation enthalpy by substituent (gas phase, 298.15 K, ±0.5 kcal/mol)

substituent,molecule,product,bond dissociation enthalpy (kcal/mol)
fluoromethyl,FCCc1cccc(C2CO2)c1,FCCc1[c]ccc(C2CO2)c1 + [H],113.0
chloromethyl,ClCCc1cccc(C2CO2)c1,ClCCc1[c]ccc(C2CO2)c1 + [H],113.0
acetamido,CC(=O)NCc1cccc(C2CO2)c1,CC(=O)NCc1[c]ccc(C2CO2)c1 + [H],112.7
ethyl,CCCc1cccc(C2CO2)c1,CCCc1[c]ccc(C2CO2)c1 + [H],112.9
formyl,O=CCc1cccc(C2CO2)c1,O=CCc1[c]ccc(C2CO2)c1 + [H],113.5
H,Cc1cccc(C2CO2)c1,Cc1[c]ccc(C2CO2)c1 + [H],112.8
methylsulfonyl,CS(=O)(=O)Cc1cccc(C2CO2)c1,CS(=O)(=O)Cc1[c]ccc(C2CO2)c1 + [H],113.3
amino,NCc1cccc(C2CO2)c1,NCc1[c]ccc(C2CO2)c1 + [H],112.8
chloro,ClCc1cccc(C2CO2)c1,ClCc1[c]ccc(C2CO2)c1 + [H],113.5
allyl,C=CCCc1cccc(C2CO2)c1,C=CCCc1[c]ccc(C2CO2)c1 + [H],112.8
trimethylsilyl,C[Si](C)(C)Cc1cccc(C2CO2)c1,C[Si](C)(C)Cc1[c]ccc(C2CO2)c1 + [H],112.8

substituent,molecule,product,bond dissociation enthalpy (kcal/mol)
tert-butyl,CC(CCC(C)(C)C)C(N)=O,[CH2]C(C)C(N)=O + [CH2]C(C)(C)C,90.1
vinyl,C=CCCC(C)C(N)=O,[CH2]C=C + [CH2]C(C)C(N)=O,76.6
amino,CC(CCN)C(N)=O,[CH2]C(C)C(N)=O + [CH2]N,85.4
nitro,CC(CC[N+](=O)[O-])C(N)=O,[CH2]C(C)C(N)=O + [CH2][N+](=O)[O-],93.6
methylthio,CSCCC(C)C(N)=O,[CH2]SC + [CH2]C(C)C(N)=O,84.3
carbamoyl,CC(CCC(N)=O)C(N)=O,[CH2]C(C)C(N)=O + [CH2]C(N)=O,90.8
acetoxy,CC(=O)OCCC(C)C(N)=O,[CH2]OC(C)=O + [CH2]C(C)C(N)=O,93.1
methyl,CCCC(C)C(N)=O,[CH2]C + [CH2]C(C)C(N)=O,89.7
carboxy,CC(CCC(=O)O)C(N)=O,[CH2]C(C)C(N)=O + [CH2]C(=O)O,89.0
trifluoromethyl,CC(CCC(F)(F)F)C(N)=O,[CH2]C(C)C(N)=O + [CH2]C(F)(F)F,94.3
hydroxymethyl,CC(CCCO)C(N)=O,[CH2]C(C)C(N)=O + [CH2]CO,93.0
phenyl,CC(CCc1ccccc1)C(N)=O,[CH2]C(C)C(N)=O + [CH2]c1ccccc1,79.5

substituent,molecule,product,bond dissociation enthalpy (kcal/mol)
2-oxopropyl,CC(=O)CC(CCC#N)C(=O)O,CC(=O)C[CH]CCC#N + O=[C]O,90.2
carboxy,N#CCCC(C(=O)O)C(=O)O,N#CCC[CH]C(=O)O + O=[C]O,83.0
H,N#CCCCC(=O)O,[CH2]CCC#N + O=[C]O,93.9
cyano,N#CCCC(C#N)C(=O)O,N#C[CH]CCC#N + O=[C]O,80.8
2-hydroxyethyl,N#CCCC(CCO)C(=O)O,N#CCC[CH]CCO + O=[C]O,90.2
chloro,N#CCCC(Cl)C(=O)O,N#CCC[CH]Cl + O=[C]O,86.3
methylsulfonyl,CS(=O)(=O)C(CCC#N)C(=O)O,CS(=O)(=O)[CH]CCC#N + O=[C]O,89.3